Reaction thermochemistry, computed (gas phase, 298.15 K, ±3 kJ/mol):

reaction: type, reaction enthalpy (kJ/mol)
C=CCC=NCCc1ccccc1 + C = C=CC + CC=NCCc1ccccc1: exchange of groups with methane, 9.9
C=CCC=NCCc1ccccc1 + O = OCCCC=NCCc1ccccc1: addition of water to the C=C bond, -39.3